Enthalpies of isomers (computed, isolated molecules, 298.15 K, machine-learned potential, ±0.9 kJ/mol)

**C8H18Si**

isomer: relative enthalpy (kJ/mol)
CC(C)[C@@H]1CC[C@@H]([SiH3])C1: 0.0
CC(C)[C@@H]1CC[C@H]([SiH3])C1: 0.1

**C6H7ClO3**

CC(=O)/C=C/C(=O)OCCl: 0.0
CC(=O)/C=C\C(=O)OCCl: 14.1

**C9H17NS3**

C1CSC[C@@H](NC[C@@H]2CSCS2)C1: 0.0
C1CSC[C@@H](NC[C@H]2CSCS2)C1: 0.7

**C17H19ClN2O**

C=C[C@@H]1C[C@@H]2[C@@H](C[C@@H](C#Cc3ccccc3)N2[C@@H](O)Cl)N1: 0.0
C=C[C@@H]1C[C@@H]2[C@@H](C[C@H](C#Cc3ccccc3)N2[C@@H](O)Cl)N1: 0.1
C=C[C@@H]1C[C@@H]2[C@H](C[C@H](C#Cc3ccccc3)N2[C@H](O)Cl)N1: 44.3
C=C[C@@H]1C[C@H]2[C@@H](C[C@@H](C#Cc3ccccc3)N2[C@@H](O)Cl)N1: 47.3

**C13H16O2**

OCC/C=C/[C@@H]1C[C@@H]1Oc1ccccc1: 0.0
OCC/C=C\[C@@H]1C[C@H]1Oc1ccccc1: 8.6
OCC/C=C/[C@@H]1C[C@H]1Oc1ccccc1: 9.0
OCC/C=C\[C@@H]1C[C@@H]1Oc1ccccc1: 9.1

**C10H9BrO**

O=Cc1cccc(/C=C/CBr)c1: 0.0
O=Cc1cccc(/C=C\CBr)c1: 4.9